Deprotonation enthalpies (computed, gas phase, 298.15 K, ±2 kJ/mol)

**COCC(=O)CN(C)C**

| ion formed | atom | deprotonation enthalpy (kJ/mol) |
| --- | --- | --- |
| COCC(=O)[CH-]N(C)C | C | 1511 |
| CO[CH-]C(=O)CN(C)C | C | 1512 |

**NCCCS**

| ion formed | atom | deprotonation enthalpy (kJ/mol) |
| --- | --- | --- |
| NCCC[S-] | S | 1468 |

**CC(=O)N1CC(S(C)(=O)=O)CC1=O**

| ion formed | atom | deprotonation enthalpy (kJ/mol) |
| --- | --- | --- |
| CC(=O)N1CC(S(C)(=O)=O)[CH-]C1=O | C | 1422 |
| [CH2-]C(=O)N1CC(S(C)(=O)=O)CC1=O | C | 1474 |
| [CH2-]S(=O)(=O)C1CC(=O)N(C(C)=O)C1 | C | 1475 |
| CC(=O)N1C[C-](S(C)(=O)=O)CC1=O | C | 1488 |